Calculated conformers (gas phase, atoms numbered as in the SMILES, hydrogens last, ±0.004 eV):

C=C[C@@H]1CC[C@@H](N(C)c2ccnnn2)CN1C(F)F:

| conformer | shape | ΔE (eV) |
| --- | --- | --- |
| 1 | C1-C2-C3-C4 -116°; C5-C6-N7-C8 63°; C6-N7-C9-C10 -178°; C15-N16-C17-F18 -60°; C2 on C3 equatorial; N7 on C6 equatorial; C17 on N16 equatorial | 0.000 |
| 2 | C1-C2-C3-C4 -115°; C5-C6-N7-C8 36°; C6-N7-C9-C10 -4°; C15-N16-C17-F18 57°; C2 on C3 equatorial; N7 on C6 equatorial; C17 on N16 equatorial | 0.009 |
| 3 | C1-C2-C3-C4 1°; C5-C6-N7-C8 38°; C6-N7-C9-C10 -2°; C15-N16-C17-F18 -56°; C2 on C3 equatorial; N7 on C6 equatorial; C17 on N16 axial | 0.067 |
| 4 | C1-C2-C3-C4 2°; C5-C6-N7-C8 47°; C6-N7-C9-C10 3°; C15-N16-C17-F18 -57°; C2 on C3 equatorial; N7 on C6 equatorial; C17 on N16 axial | 0.085 |
| 5 | C1-C2-C3-C4 88°; C5-C6-N7-C8 36°; C6-N7-C9-C10 -5°; C15-N16-C17-F18 -61°; C2 on C3 equatorial; N7 on C6 equatorial; C17 on N16 equatorial | 0.098 |

C=C[C@@H]1CC[C@H](N(C)c2ccnnn2)CN1C(F)F:

| conformer | shape | ΔE (eV) |
| --- | --- | --- |
| 1 | C1-C2-C3-C4 -120°; C5-C6-N7-C8 -74°; C6-N7-C9-C10 -176°; C15-N16-C17-F18 -63° | 0.000 |
| 2 | C1-C2-C3-C4 106°; C5-C6-N7-C8 -75°; C6-N7-C9-C10 -176°; C15-N16-C17-F18 -64° | 0.002 |
| 3 | C1-C2-C3-C4 141°; C5-C6-N7-C8 109°; C6-N7-C9-C10 173°; C15-N16-C17-F18 79°; C2 on C3 axial; N7 on C6 equatorial; C17 on N16 axial | 0.022 |
| 4 | C1-C2-C3-C4 -113°; C5-C6-N7-C8 110°; C6-N7-C9-C10 170°; C15-N16-C17-F18 -166°; C2 on C3 axial; N7 on C6 equatorial; C17 on N16 axial | 0.050 |

C=C[C@H]1CC[C@@H](N(C[C@@H](C)S)c2ccnc3nc(CC)oc23)CC1:

| conformer | shape | ΔE (eV) |
| --- | --- | --- |
| 1 | C1-C2-C3-C4 118°; C5-C6-N7-C8 75°; C6-N7-C8-C9 99°; N7-C8-C9-C10 61°; C8-C9-S11-H40 -67°; C2 on C3 axial; N7 on C6 equatorial | 0.000 |
| 2 | C1-C2-C3-C4 118°; C5-C6-N7-C8 -130°; C6-N7-C8-C9 96°; N7-C8-C9-C10 169°; C8-C9-S11-H40 179°; C2 on C3 axial; N7 on C6 equatorial | 0.094 |
| 3 | C1-C2-C3-C4 117°; C5-C6-N7-C8 -129°; C6-N7-C8-C9 77°; N7-C8-C9-C10 66°; C8-C9-S11-H40 -173°; C2 on C3 axial; N7 on C6 equatorial | 0.122 |
| 4 | C1-C2-C3-C4 117°; C5-C6-N7-C8 -158°; C6-N7-C8-C9 105°; N7-C8-C9-C10 -63°; C8-C9-S11-H40 -62°; C2 on C3 axial; N7 on C6 equatorial | 0.165 |
| 5 | C1-C2-C3-C4 119°; C5-C6-N7-C8 -101°; C6-N7-C8-C9 -89°; N7-C8-C9-C10 -50°; C8-C9-S11-H40 60°; C2 on C3 axial; N7 on C6 equatorial | 0.188 |

C=C[C@@H]1CC[C@@H](N)CC[C@@H]1OC(F)(F)F:

| conformer | shape | ΔE (eV) |
| --- | --- | --- |
| 1 | C1-C2-C3-C4 -119°; C5-C6-N7-H25 -50°; C9-C10-O11-C12 99°; C10-O11-C12-F13 -58° | 0.000 |
| 2 | C1-C2-C3-C4 -111°; C5-C6-N7-H25 -173°; C9-C10-O11-C12 96°; C10-O11-C12-F13 -178° | 0.026 |
| 3 | C1-C2-C3-C4 8°; C5-C6-N7-H25 -50°; C9-C10-O11-C12 102°; C10-O11-C12-F13 61° | 0.029 |
| 4 | C1-C2-C3-C4 -119°; C5-C6-N7-H25 64°; C9-C10-O11-C12 99°; C10-O11-C12-F13 -178° | 0.071 |
| 5 | C1-C2-C3-C4 9°; C5-C6-N7-H25 63°; C9-C10-O11-C12 104°; C10-O11-C12-F13 62° | 0.091 |

C=C[C@@H]1CC[C@@H](N)CC[C@H]1OC(F)(F)F:

| conformer | shape | ΔE (eV) |
| --- | --- | --- |
| 1 | C1-C2-C3-C4 -116°; C5-C6-N7-H25 -50°; C9-C10-O11-C12 -104°; C10-O11-C12-F13 -62° | 0.000 |
| 2 | C1-C2-C3-C4 -122°; C5-C6-N7-H25 64°; C9-C10-O11-C12 -101°; C10-O11-C12-F13 58° | 0.025 |
| 3 | C1-C2-C3-C4 9°; C5-C6-N7-H25 -178°; C9-C10-O11-C12 -101°; C10-O11-C12-F13 56° | 0.048 |
| 4 | C1-C2-C3-C4 -116°; C5-C6-N7-H25 63°; C9-C10-O11-C12 -128°; C10-O11-C12-F13 -58° | 0.056 |
| 5 | C1-C2-C3-C4 -116°; C5-C6-N7-H25 -63°; C9-C10-O11-C12 -127°; C10-O11-C12-F13 -178° | 0.062 |

C=C[C@@H]1CC[C@H](N)CC[C@H]1OC(F)(F)F:

| conformer | shape | ΔE (eV) |
| --- | --- | --- |
| 1 | C1-C2-C3-C4 -118°; C5-C6-N7-H25 67°; C9-C10-O11-C12 -104°; C10-O11-C12-F13 59° | 0.000 |
| 2 | C1-C2-C3-C4 -123°; C5-C6-N7-H25 53°; C9-C10-O11-C12 -100°; C10-O11-C12-F13 -63° | 0.033 |
| 3 | C1-C2-C3-C4 -112°; C5-C6-N7-H25 168°; C9-C10-O11-C12 -128°; C10-O11-C12-F13 -59° | 0.041 |
| 4 | C1-C2-C3-C4 8°; C5-C6-N7-H25 -62°; C9-C10-O11-C12 -102°; C10-O11-C12-F13 57° | 0.053 |
| 5 | C1-C2-C3-C4 -118°; C5-C6-N7-H25 177°; C9-C10-O11-C12 -106°; C10-O11-C12-F13 -62° | 0.078 |